Calculated positions (Å) and forces (kJ/mol/Å, ±0.9), distorted molecules. Atoms in the order of the SMILES, hydrogens last

C=CO[C@H](/C=C\SC)c1ccc(C)cc1:

Energy above the relaxed shape: 1039.3 kJ/mol

atom x y z Fx Fy Fz
C1 0.728 3.766 -0.050 -599.5 254.2 899.9
C2 1.239 3.058 -0.845 875.3 -809.5 -1561.8
O3 1.269 1.493 -1.435 -156.5 334.9 586.8
C4 0.561 0.942 -0.199 -328.2 -279.4 -355.0
C5 1.267 0.716 1.115 -845.8 471.5 -74.0
C6 0.476 1.152 2.225 973.2 -541.3 -66.2
S7 -1.090 1.311 2.547 -266.4 31.5 -133.4
C8 -0.854 2.167 4.013 -170.5 -32.0 333.9
C9 -0.086 -0.530 -0.866 317.5 795.0 398.5
C10 -1.248 -0.982 -0.564 -664.6 -202.9 547.6
C11 -1.519 -2.286 -0.942 463.1 450.8 -163.9
C12 -0.624 -2.809 -1.833 -357.1 -765.3 -278.9
C13 -1.096 -4.241 -2.449 513.0 -175.7 156.8
C14 0.497 -2.370 -2.363 79.9 504.9 248.4
C15 0.709 -1.112 -1.648 904.4 -273.5 -855.6
H16 1.051 4.724 -0.125 25.6 278.0 31.1
H17 0.114 3.323 0.777 43.5 106.1 -66.0
H18 1.960 3.436 -1.930 -205.2 -49.7 369.1
H19 -0.451 1.459 -0.109 145.9 -6.6 16.6
H20 2.100 0.269 0.886 494.8 -211.2 64.1
H21 1.242 0.629 3.060 -240.3 178.9 -66.8
H22 -1.973 2.279 4.334 207.6 13.7 18.9
H23 -0.372 3.142 3.948 -12.1 -13.5 -19.2
H24 -0.269 1.479 4.749 -109.2 129.6 -101.6
H25 -1.902 -0.552 0.370 141.0 -56.9 -256.5
H26 -2.284 -2.777 -0.655 -503.0 -317.7 177.2
H27 -2.031 -4.305 -2.821 -307.6 31.7 -117.5
H28 -0.349 -4.626 -3.331 -161.6 108.8 206.6
H29 -1.043 -5.120 -1.638 4.0 188.3 -144.6
H30 1.100 -2.652 -3.195 9.3 -60.4 -3.6
H31 1.747 -0.596 -2.152 -270.5 -82.4 208.9

COC(=O)NC(=O)NC#N:

Energy above the relaxed shape: 578.1 kJ/mol

atom x y z Fx Fy Fz
C1 1.039 -2.597 0.793 -243.1 -245.8 293.0
O2 1.219 -1.194 0.918 893.8 -892.4 702.3
C3 0.520 -0.528 0.305 -1447.8 -540.0 -920.7
O4 -0.543 -1.101 -0.319 229.7 303.8 103.9
N5 0.726 0.640 0.256 90.1 1402.0 -105.6
C6 -0.089 1.896 -0.384 -75.0 330.5 227.8
O7 0.253 3.049 -0.036 -2.9 -421.4 -126.1
N8 -1.365 1.681 -1.043 723.5 -760.5 396.2
C9 -2.138 2.664 -1.273 352.6 -336.4 238.8
N10 -2.887 3.241 -1.825 -643.7 569.8 -386.2
H11 0.157 -3.046 1.402 72.6 163.8 -125.7
H12 1.033 -3.099 -0.118 -57.8 71.3 -234.9
H13 1.753 -3.209 1.243 232.3 51.8 136.3
H14 1.385 0.940 0.974 -4.0 81.9 -69.2
H15 -1.388 0.499 -0.773 -120.3 221.4 -130.1